Computed bond lengths and angles of C#CCCC(N)N (isolated molecules, atoms numbered as in the SMILES, hydrogens last)

bond: length (Å)
- C1#C2: 1.206
- C2-C3: 1.462
- C3-C4: 1.528
- C4-C5: 1.520
- C5-N6: 1.466
- C5-N7: 1.449

angle: value (degrees)
- C1-C2-C3: 178.6
- C2-C3-C4: 112.4
- C3-C4-C5: 112.6
- C4-C5-N6: 108.1
- C4-C5-N7: 109.5
- N6-C5-N7: 111.3